Conformers, computed (isolated molecules, atoms numbered as in the SMILES, hydrogens last, machine-learned potential, ±0.4 kJ/mol)

**C1N[C@H]2CSN[C@H]2CO1**

conformer	shape	ΔE (kJ/mol)
1	C4 on C3 axial; N6 on C7 equatorial	0.00
2	differs in other angles	4.43
3	C4 on C3 equatorial; N6 on C7 axial	18.77
4	differs in other angles	21.27

**C1N[C@H]2CSN[C@@H]2CO1**

conformer	shape	ΔE (kJ/mol)
1	C4 on C3 equatorial; N6 on C7 equatorial	0.00
2	C4 on C3 equatorial; N6 on C7 equatorial	12.08
3	C4 on C3 equatorial; N6 on C7 equatorial	23.43
4	differs in other angles	34.29

**C1N[C@H]2NCO[C@@H]2N1**

conformer	shape	ΔE (kJ/mol)
1	differs in other angles	0.00
2	differs in other angles	6.67
3	differs in other angles	9.36
4	differs in other angles	10.65

**C1N[C@H]2O[C@H](CSc3nnon3)CC[C@H]2O1**

conformer	shape	ΔE (kJ/mol)
1	O4-C5-C6-S7 67°; C5-C6-S7-C8 79°; C6-S7-C8-N9 -178°; N2 on C3 axial; C6 on C5 equatorial; O16 on C15 equatorial	0.00
2	O4-C5-C6-S7 57°; C5-C6-S7-C8 166°; C6-S7-C8-N9 -179°; N2 on C3 axial; C6 on C5 equatorial; O16 on C15 equatorial	2.13
3	O4-C5-C6-S7 61°; C5-C6-S7-C8 -76°; C6-S7-C8-N9 -38°	2.98
4	O4-C5-C6-S7 -61°; C5-C6-S7-C8 -92°; C6-S7-C8-N9 -17°; N2 on C3 axial; C6 on C5 equatorial; O16 on C15 equatorial	5.28
5	O4-C5-C6-S7 176°; C5-C6-S7-C8 -75°; C6-S7-C8-N9 -14°; N2 on C3 axial; C6 on C5 equatorial; O16 on C15 equatorial	5.40

**C1N[C@H]2O[C@@H](CSc3nnon3)CC[C@H]2O1**

conformer	shape	ΔE (kJ/mol)
1	O4-C5-C6-S7 -66°; C5-C6-S7-C8 -79°; C6-S7-C8-N9 179°; N2 on C3 equatorial; C6 on C5 equatorial; O16 on C15 axial	0.00
2	O4-C5-C6-S7 -63°; C5-C6-S7-C8 75°; C6-S7-C8-N9 43°; N2 on C3 equatorial; C6 on C5 equatorial; O16 on C15 axial	0.95
3	O4-C5-C6-S7 -55°; C5-C6-S7-C8 -161°; C6-S7-C8-N9 179°; N2 on C3 equatorial; C6 on C5 equatorial; O16 on C15 axial	2.28
4	O4-C5-C6-S7 -65°; C5-C6-S7-C8 -78°; C6-S7-C8-N9 -7°; N2 on C3 equatorial; C6 on C5 equatorial; O16 on C15 axial	3.90
5	O4-C5-C6-S7 61°; C5-C6-S7-C8 94°; C6-S7-C8-N9 12°; N2 on C3 equatorial; C6 on C5 equatorial; O16 on C15 axial	6.58

**C1N[C@H]2OC[C@H]3CC[C@H]3[C@H]2O1**

conformer	shape	ΔE (kJ/mol)
1	differs in other angles	0.00
2	differs in other angles	2.93
3	differs in other angles	3.22
4	differs in other angles	6.28
5	differs in other angles	7.73